# Reaction enthalpies from bond strengths, computed (gas phase, 298.15 K, bond dissociation enthalpies in kJ/mol, ±2 kJ/mol)

O=C(O)C1CCN(S)C(=O)C1 + chloromethane, CCl -> methane, C + O=C(O)C1CC(=O)N(S)CC1Cl
Broken: H-C in O=C(O)C1CCN(S)C(=O)C1 420.5, C-Cl in chloromethane, CCl 349.7
Formed: H-C in methane, C 438.0, C-Cl in O=C(O)C1CC(=O)N(S)CC1Cl 350.3
ΔH = 770.2 - 788.3 = -18.1 kJ/mol